Calculated reaction energies (isolated molecules, 298.15 K, machine-learned potential, ±0.6 kcal/mol)

| reaction | type | heat of reaction (kcal/mol) | Gibbs energy of reaction (kcal/mol) |
| --- | --- | --- | --- |
| OC(CCl)CBr + hydrogen chloride, Cl -> OC(CCl)CCl + hydrogen bromide, Br | exchange of bromine for chlorine | 2.3 | 2.2 |
| OCc1ccc(Br)o1 + nitric acid, O[N+](=O)[O-] -> O=[N+]([O-])c1cc(Br)oc1CO + water, O | nitration of the aromatic ring with nitric acid | -27.8 | -25.8 |
| phenoxyacetylene, C#COc1ccccc1 + hydrogen, [H][H] -> C=COc1ccccc1 | hydrogenation of the C#C bond to C=C | -51.3 | -42.5 |